Computed deprotonation enthalpies (isolated molecules, 298.15 K, ±0.6 kcal/mol)

NCc1ccc([N+](=O)[O-])cc1

ion formed: atom; deprotonation enthalpy (kcal/mol)
[NH-]Cc1ccc([N+](=O)[O-])cc1: N; 376.1

Nc1ccc(-c2ccc(-c3ccco3)cc2)cc1

[NH-]c1ccc(-c2ccc(-c3ccco3)cc2)cc1: N; 356.9

Nc1ccc(-c2ccc(-c3cccs3)cc2)cc1

[NH-]c1ccc(-c2ccc(-c3cccs3)cc2)cc1: N; 356.3

Nc1ccc(-c2ccc(OC(F)(F)F)cc2)cc1

[NH-]c1ccc(-c2ccc(OC(F)(F)F)cc2)cc1: N; 355.1

Nc1ccc(S)cc1

Nc1ccc([S-])cc1: S; 343.5
[NH-]c1ccc(S)cc1: N; 359.7

O=C(O)Cc1ccc(CC(=O)O)cc1

O=C([O-])Cc1ccc(CC(=O)O)cc1: O; 336.8
O=C(O)[CH-]c1ccc(CC(=O)O)cc1: C; 348.5

O=C(O)Cc1ccc(Cl)cc1

O=C([O-])Cc1ccc(Cl)cc1: O; 337.4
O=C(O)[CH-]c1ccc(Cl)cc1: C; 344.9

O=C(O)Cc1ccc(S)cc1

O=C(O)Cc1ccc([S-])cc1: S; 332.2
O=C([O-])Cc1ccc(S)cc1: O; 338.4
O=C(O)[CH-]c1ccc(S)cc1: C; 344.8

O=C(O)c1ccc(C(=O)O)cc1

O=C([O-])c1ccc(C(=O)O)cc1: O; 334.0

O=C(O)c1ccc(OS(=O)(=O)O)cc1

O=C(O)c1ccc(OS(=O)(=O)[O-])cc1: O; 299.4
O=C([O-])c1ccc(OS(=O)(=O)O)cc1: O; 330.0

O=C(OO)c1ccc(Cc2ccccc2)cc1

O=C(O[O-])c1ccc(Cc2ccccc2)cc1: O; 355.9